Computed enthalpies of isomers (gas phase, 298.15 K)

C13H23NOS (±0.011 eV):

isomer: ΔH relative to the lowest isomer listed (eV)
O[C@H]1CCC[C@H](NC[C@]23CC[C@H]2CCS3)C1: 0.000
O[C@H]1CCC[C@H](NC[C@@]23CC[C@@H]2CCS3)C1: 0.020
O[C@H]1CCC[C@H](NC[C@]23CC[C@@H]2CCS3)C1: 0.962
O[C@H]1CCC[C@H](NC[C@@]23CC[C@H]2CCS3)C1: 1.003

C10H12FN3O2 (±0.011 eV):

C=C(/C=C/C=N\O)c1[nH]nc(F)c1CCO: 0.000
C=C(/C=C/C=N/O)c1[nH]nc(F)c1CCO: 0.010
C=C(/C=C\C=N\O)c1[nH]nc(F)c1CCO: 0.075
C=C(/C=C\C=N/O)c1[nH]nc(F)c1CCO: 0.100

C9H17NSi (±0.009 eV):

C[Si](C)(C)[C@H]1CC[C@@H](C#N)C1: 0.000
C[Si](C)(C)[C@H]1CC[C@H](C#N)C1: 0.002

C4H6N4O3S (±0.02 eV):

NC(=O)n1ccc(S(N)(=O)=O)n1: 0.000
NS(=O)(=O)CC(=O)c1cnn[nH]1: 1.175
CC(=O)CS(=O)(=O)c1nnn[nH]1: 2.203

C10H11NO (±0.02 eV):

N/C=C\C(=O)Cc1ccccc1: 0.000
CC(=O)/C=C/C=C/C=C/CC#N: 1.453
C#C/C=C/C=C/C=C/NC(C)=O: 2.344

C11H7ClF2N4O2S (±0.013 eV):

O=C(c1c(Cc2nnsn2)ccc(F)c1F)[C@H](Cl)/C=N\O: 0.000
O=C(c1c(Cc2nnsn2)ccc(F)c1F)[C@H](Cl)/C=N/O: 0.027

C11H13FO (±0.01 eV):

F[C@H]1CO[C@H](Cc2ccccc2)C1: 0.000
F[C@H]1CO[C@@H](Cc2ccccc2)C1: 0.029

C14H26O2S (±0.012 eV):

CCO[C@]1(C)CC[C@@H](CO[C@H]2CCCSC2)C1: 0.000
CCO[C@]1(C)CC[C@H](CO[C@@H]2CCCSC2)C1: 0.024
CCO[C@]1(C)CC[C@@H](CO[C@@H]2CCCSC2)C1: 0.029
CCO[C@]1(C)CC[C@H](CO[C@H]2CCCSC2)C1: 0.047